# Computed reaction thermochemistry (isolated molecules, 298.15 K, machine-learned potential, ±0.03 eV)

| reaction | reaction enthalpy (eV) | ΔG (eV) |
| --- | --- | --- |
| C=CC(C)C1Cc2cnccc2CS1 + methane, C → propene, C=CC + CCC1Cc2cnccc2CS1 | 0.149 | 0.038 |
| C=CC(C)C1Cc2cnccc2CS1 + bromine, BrBr → CC(C(Br)CBr)C1Cc2cnccc2CS1 | -1.175 | -0.650 |
| C=CC(C)c1cccs1 + chlorine, ClCl → C=CC(C)c1ccc(Cl)s1 + hydrogen chloride, Cl | -1.109 | -1.094 |
| C=CC(C)c1cccs1 + hydrogen chloride, Cl → CC(Cl)C(C)c1cccs1 | -0.784 | -0.320 |
| C=CC(Cc1nccnn1)CC1CCCOC1 + nitric acid, O[N+](=O)[O-] → C=CC(Cc1ncc([N+](=O)[O-])nn1)CC1CCCOC1 + water, O | -1.025 | -0.955 |
| C=CC(Cc1nccnn1)CC1CCCOC1 + chlorine, ClCl → C=CC(Cc1nccnn1)CC1CCCOC1Cl + hydrogen chloride, Cl | -1.508 | -1.468 |
| C=CC(Cl)(C(C)=O)c1nc[nH]n1 + hydroxylamine, NO → C=CC(Cl)(C(C)=NO)c1nc[nH]n1 + water, O | -0.467 | -0.400 |
| C=CC(Cl)(C(C)=O)c1nc[nH]n1 + water, O → C=CC(Cl)(c1nc[nH]n1)C(C)(O)O | -0.427 | 0.116 |
| C=CC(F)(F)c1c(OC)cncc1OC + hydrogen, [H][H] → CCC(F)(F)c1c(OC)cncc1OC | -1.478 | -1.099 |
| C=CC(F)(F)c1c(OC)cncc1OC + hydrogen bromide, Br → COc1cncc(OC)c1C(F)(F)C(C)Br | -0.861 | -0.368 |
| C=CC(F)(F)c1cncnc1 + nitric acid, O[N+](=O)[O-] → C=CC(F)(F)c1cncnc1[N+](=O)[O-] + water, O | -0.981 | -0.914 |
| C=CC(F)(F)c1cncnc1 + methane, C → ethylene, C=C + CC(F)(F)c1cncnc1 | 0.071 | 0.034 |
| C=CC(F)(F)c1nnnn1C#N + water, O → C=CC(F)(F)c1nnnn1C(N)=O | -1.717 | -1.201 |
| C=CC(F)(F)c1nnnn1C#N + water, O → CC(O)C(F)(F)c1nnnn1C#N | -0.676 | -0.165 |